Distorted molecules, calculated positions (Å), displacements from the relaxed shape (Å), forces (eV/Å, ±0.009) and work on the way back, half of force times distance (eV). Atoms in the order of the SMILES, hydrogens last

N#CCC[C@@H](O)[C@H](O)c1ccc(C#N)cc1

28
positions, displacements, forces, work
N 3.448 0.342 -0.375 0.005 0.007 0.020 1.674 3.546 -2.557 0.009
C 3.033 -0.484 0.257 -0.007 0.051 0.005 -1.983 -4.587 2.922 0.103
C 2.486 -1.640 1.045 -0.009 -0.008 -0.005 -0.385 1.396 0.086 0.004
C 0.900 -1.723 0.976 -0.068 0.020 -0.005 2.425 -1.397 -0.036 0.096
C 0.224 -0.699 1.799 0.006 -0.013 0.020 -1.799 1.681 -1.061 0.027
O 0.792 -0.620 3.045 -0.012 0.011 -0.018 1.174 -1.136 0.568 0.018
C 0.223 0.711 1.127 0.037 -0.003 -0.032 -1.727 -0.219 1.629 0.058
O -0.478 1.520 2.144 0.009 0.021 -0.002 0.486 0.512 -0.994 -0.009
C -0.525 0.704 -0.163 0.019 -0.028 -0.005 0.018 0.103 -0.340 0.000
C -1.916 0.541 -0.210 0.013 -0.018 -0.025 0.811 0.165 1.377 0.013
C -2.590 0.547 -1.384 0.023 0.008 0.006 -1.976 -0.187 -0.774 0.026
C -1.934 0.695 -2.578 -0.025 -0.003 0.008 2.126 0.036 -1.173 0.031
C -2.627 0.641 -3.838 -0.014 -0.034 -0.001 -1.247 0.283 -2.164 -0.005
N -3.190 0.647 -4.881 -0.007 -0.005 -0.036 1.304 -0.100 2.424 0.048
C -0.512 0.864 -2.576 0.015 -0.019 -0.007 -1.208 -0.205 1.025 0.011
C 0.176 0.863 -1.359 0.027 -0.038 -0.004 -0.420 0.333 -0.428 0.011
H 2.833 -1.478 2.081 0.029 0.016 -0.003 -0.385 -0.230 -0.440 0.007
H 2.938 -2.553 0.675 -0.007 0.001 -0.009 -0.019 -0.054 -0.162 -0.001
H 0.682 -2.702 1.400 -0.021 0.010 -0.004 -0.147 -0.060 -0.018 -0.001
H 0.617 -1.757 -0.074 -0.009 -0.020 -0.020 -0.300 0.279 0.142 0.003
H -0.861 -0.967 1.869 -0.033 0.039 0.011 0.557 0.107 -0.023 0.007
H 0.421 0.105 3.520 0.014 -0.018 0.009 -0.526 0.812 0.284 0.010
H 1.212 1.094 1.036 0.006 0.013 0.010 0.814 0.196 -0.270 -0.002
H -0.427 2.461 1.865 0.005 0.040 -0.027 -0.039 -1.049 0.286 0.025
H -2.488 0.472 0.697 -0.016 0.017 -0.047 0.062 -0.067 0.319 0.009
H -3.683 0.447 -1.417 0.002 0.044 -0.001 0.546 -0.004 0.185 0.000
H 0.026 1.022 -3.475 0.018 0.006 0.023 0.243 0.044 -0.759 0.006
H 1.240 1.071 -1.337 0.018 0.026 0.004 -0.080 -0.194 -0.049 0.003

Sum of the work: 0.507 eV. Energy above the relaxed shape: 0.506 eV

COCOCOCC(F)F

20
positions, displacements, forces, work
C 1.303 2.704 -1.786 0.018 0.008 -0.010 -0.988 -0.607 -0.501 0.009
O 1.774 1.822 -0.797 -0.012 0.015 -0.004 0.193 -1.328 -0.005 0.011
C 1.377 0.459 -1.039 -0.027 -0.030 -0.023 0.787 1.217 2.126 0.053
O 0.004 0.302 -0.831 -0.011 0.014 0.031 -0.002 -0.517 -1.847 0.032
C -0.426 0.398 0.452 -0.016 0.003 -0.019 3.331 0.545 2.174 0.046
O 0.030 -0.702 1.264 0.011 -0.007 0.016 -0.886 0.217 -0.857 0.012
C -0.624 -1.908 0.889 -0.020 0.008 -0.022 1.567 -1.100 0.822 0.029
C -1.769 -2.182 1.820 -0.011 0.004 -0.023 0.200 -0.857 0.040 0.003
F -2.289 -3.427 1.587 -0.035 -0.004 -0.002 0.212 0.138 -0.159 0.004
F -2.745 -1.306 1.608 0.018 -0.011 -0.013 -1.044 0.915 -0.355 0.012
H 1.707 3.676 -1.583 -0.014 0.008 -0.009 0.266 0.369 0.053 0.001
H 1.590 2.360 -2.798 0.011 -0.006 -0.022 -0.024 0.229 0.375 0.005
H 0.199 2.754 -1.741 0.001 -0.010 -0.009 0.404 0.098 -0.156 0.000
H 1.962 -0.149 -0.302 0.003 -0.034 -0.001 -0.500 0.537 -0.697 0.010
H 1.602 0.188 -2.046 -0.018 0.004 -0.004 -0.060 -0.258 -0.745 -0.002
H 0.037 1.277 0.952 0.021 0.001 0.005 -0.457 -0.443 -0.265 0.006
H -1.449 0.459 0.436 0.046 0.007 0.005 -2.479 0.045 -0.028 0.057
H 0.148 -2.722 1.014 0.022 -0.008 -0.020 -0.934 0.664 -0.183 0.011
H -0.979 -1.922 -0.131 -0.019 -0.001 -0.011 -0.041 0.163 -0.338 -0.002
H -1.529 -2.126 2.862 -0.043 -0.002 -0.033 0.455 -0.028 0.545 0.019

Sum of the work: 0.316 eV. Energy above the relaxed shape: 0.314 eV

CN(C)COC(=S)CP(C)C

27
positions, displacements, forces, work
C 1.499 -1.796 -2.507 0.000 0.000 0.000 -0.007 -0.008 -0.026 0.000
N 1.662 -1.757 -1.064 0.000 0.000 0.000 -0.026 0.008 0.000 0.000
C 0.720 -2.624 -0.378 0.000 0.000 0.000 0.016 0.016 0.013 0.000
C 1.739 -0.460 -0.531 0.000 0.000 0.000 0.066 -0.011 0.075 0.000
O 0.456 0.237 -0.712 0.000 0.000 0.000 -0.543 0.340 0.008 0.000
C 0.335 1.472 -0.240 0.000 0.000 0.000 -0.444 1.176 -0.132 0.000
S 1.529 2.312 0.509 0.000 0.000 0.000 0.169 -0.066 0.098 0.000
C -1.047 2.110 -0.455 0.002 0.129 -0.014 0.054 -9.339 0.127 0.603
P -2.245 1.612 0.948 0.000 0.000 0.000 0.057 0.582 -0.158 0.000
C -1.811 -0.124 1.355 0.000 0.000 0.000 0.228 0.017 -0.229 0.000
C -1.452 2.457 2.366 0.000 0.000 0.000 -0.072 -0.028 0.093 0.000
H 0.510 -1.449 -2.830 0.000 0.000 0.000 0.004 -0.003 0.007 0.000
H 1.634 -2.819 -2.853 0.000 0.000 0.000 0.004 0.006 0.006 0.000
H 2.258 -1.172 -2.975 0.000 0.000 0.000 -0.004 0.007 0.005 0.000
H -0.324 -2.358 -0.579 0.000 0.000 0.000 0.003 0.005 -0.001 0.000
H 0.892 -2.566 0.696 0.000 0.000 0.000 -0.006 -0.001 0.000 0.000
H 0.883 -3.652 -0.696 0.000 0.000 0.000 0.002 -0.012 -0.010 0.000
H 1.942 -0.482 0.538 0.000 0.000 0.000 -0.006 -0.003 -0.017 0.000
H 2.498 0.133 -1.038 0.000 0.000 0.000 -0.021 -0.001 0.004 0.000
H -1.036 3.064 -0.550 0.000 0.000 0.000 0.189 6.108 -0.674 0.000
H -1.478 1.534 -1.339 0.000 0.000 0.000 0.339 1.148 0.788 0.000
H -0.757 -0.248 1.609 0.000 0.000 0.000 -0.007 -0.024 0.010 0.000
H -2.417 -0.430 2.209 0.000 0.000 0.000 -0.023 0.090 -0.022 0.000
H -2.054 -0.774 0.516 0.000 0.000 0.000 0.010 -0.012 0.018 0.000
H -2.029 2.215 3.259 0.000 0.000 0.000 0.017 0.016 0.025 0.000
H -0.415 2.158 2.513 0.000 0.000 0.000 0.004 0.004 -0.003 0.000
H -1.490 3.536 2.221 0.000 0.000 0.000 -0.004 -0.013 -0.006 0.000

Sum of the work: 0.603 eV. Energy above the relaxed shape: 0.547 eV